# Geometry and vibrations (computed, isolated molecules, Å, at the energy minimum)

## COC(=O)c1ccc(C(C)(C)C)o1, C10H14O3

27
C10H14O3
C 4.47 -2.03 1.22
O 3.29 -1.85 0.42
C 2.45 -0.92 0.91
O 2.65 -0.28 1.91
C 1.27 -0.80 0.05
C 0.88 -1.44 -1.08
C -0.38 -0.87 -1.43
C -0.66 0.07 -0.48
C -1.81 1.00 -0.26
C -1.29 2.44 -0.28
C -2.44 0.71 1.10
C -2.84 0.81 -1.37
O 0.34 0.12 0.43
H 5.04 -1.10 1.27
H 4.20 -2.34 2.22
H 5.04 -2.80 0.71
H 1.43 -2.21 -1.59
H -1.00 -1.13 -2.28
H -2.12 3.14 -0.11
H -0.84 2.68 -1.25
H -0.54 2.60 0.49
H -2.83 -0.31 1.14
H -1.72 0.83 1.90
H -3.27 1.40 1.28
H -2.42 1.02 -2.35
H -3.68 1.48 -1.20
H -3.22 -0.21 -1.37

Frequencies (harmonic, cm-1): 38, 53, 97, 101, 136, 158, 200, 215, 231, 266, 286, 288, 322, 338, 344, 405, 427, 473, 536, 601, 616, 719, 778, 807, 816, 841, 885, 949, 951, 962, 969, 974, 1025, 1042, 1055, 1056, 1166, 1181, 1186, 1225, 1246, 1248, 1266, 1317, 1343, 1397, 1400, 1414, 1430, 1479, 1485, 1495, 1496, 1496, 1509, 1509, 1510, 1523, 1573, 1628, 1792, 3033, 3033, 3037, 3066, 3110, 3112, 3114, 3117, 3125, 3128, 3147, 3182, 3266, 3279
Zero-point energy: 141.6 kcal/mol
Entropy at 298.15 K (vibrations below 60 cm^-1 counted as 60): 481.6 J/(mol K)
Rotational constants (GHz): 2.052, 0.402, 0.364

## COc1ccc(C=O)o1, C6H6O3

15
C6H6O3
C -1.94 -0.07 -2.03
O -0.59 -0.43 -1.78
C -0.17 -0.14 -0.56
C -0.76 0.45 0.53
C 0.26 0.46 1.53
C 1.36 -0.11 0.98
C 2.70 -0.39 1.47
O 3.07 -0.12 2.60
O 1.10 -0.49 -0.32
H -2.60 -0.60 -1.35
H -2.14 -0.36 -3.05
H -2.08 1.01 -1.91
H -1.76 0.82 0.61
H 0.19 0.84 2.54
H 3.36 -0.88 0.75

Frequencies (harmonic, cm-1): 78, 143, 156, 204, 236, 270, 330, 394, 592, 616, 676, 694, 767, 769, 879, 973, 996, 1006, 1035, 1106, 1189, 1213, 1240, 1266, 1314, 1413, 1441, 1471, 1504, 1515, 1585, 1644, 1738, 2963, 3038, 3113, 3180, 3268, 3284
Zero-point energy: 70.5 kcal/mol
Entropy at 298.15 K (vibrations below 60 cm^-1 counted as 60): 372.5 J/(mol K)
Rotational constants (GHz): 6.370, 0.891, 0.786

## CS(=O)(=O)c1ccc(-c2ccccc2)o1, C11H10O3S

25
C11H10O3S
C -3.85 0.82 0.74
S -2.99 1.90 -0.35
O -3.80 2.13 -1.50
O -2.48 2.99 0.43
C -1.65 0.93 -0.91
C -1.40 0.39 -2.12
C -0.15 -0.28 -1.99
C 0.26 -0.10 -0.70
C 1.44 -0.52 0.04
C 2.34 -1.43 -0.54
C 3.47 -1.83 0.16
C 3.72 -1.34 1.43
C 2.83 -0.43 2.01
C 1.70 -0.03 1.32
O -0.65 0.65 -0.03
H -3.17 0.51 1.53
H -4.67 1.40 1.15
H -4.21 -0.03 0.18
H -2.03 0.47 -2.99
H 0.38 -0.82 -2.76
H 2.14 -1.83 -1.52
H 4.15 -2.53 -0.30
H 4.60 -1.65 1.97
H 3.02 -0.04 3.00
H 1.01 0.68 1.76

Frequencies (harmonic, cm-1): 26, 40, 76, 85, 121, 177, 213, 249, 256, 316, 328, 390, 399, 405, 488, 495, 511, 570, 625, 636, 684, 693, 701, 775, 781, 812, 857, 892, 935, 935, 953, 978, 983, 991, 1008, 1016, 1036, 1046, 1082, 1103, 1170, 1175, 1203, 1216, 1248, 1305, 1316, 1353, 1358, 1388, 1394, 1460, 1463, 1484, 1515, 1557, 1615, 1636, 1658, 3060, 3165, 3178, 3184, 3190, 3199, 3208, 3214, 3265, 3280
Zero-point energy: 118.8 kcal/mol
Entropy at 298.15 K (vibrations below 60 cm^-1 counted as 60): 478.6 J/(mol K)
Rotational constants (GHz): 1.539, 0.266, 0.240

## CS(=O)(=O)c1ccc(C#N)o1, C6H5NO3S

16
C6H5NO3S
C -1.40 0.35 -2.10
S -1.49 1.03 -0.48
O -1.12 2.40 -0.54
O -2.72 0.62 0.13
C -0.24 0.15 0.39
C -0.34 -0.70 1.44
C 1.00 -1.06 1.77
C 1.79 -0.40 0.87
C 3.20 -0.38 0.70
N 4.35 -0.39 0.57
O 1.05 0.36 0.02
H -0.40 0.52 -2.49
H -1.65 -0.70 -2.06
H -2.13 0.90 -2.69
H -1.25 -1.01 1.92
H 1.34 -1.71 2.55

Frequencies (harmonic, cm-1): 44, 93, 102, 164, 188, 212, 290, 314, 325, 404, 463, 501, 550, 556, 605, 638, 673, 782, 830, 903, 951, 974, 982, 985, 1034, 1165, 1203, 1247, 1254, 1355, 1380, 1402, 1459, 1462, 1528, 1612, 2288, 3060, 3166, 3180, 3272, 3285
Zero-point energy: 67.0 kcal/mol
Entropy at 298.15 K (vibrations below 60 cm^-1 counted as 60): 418.7 J/(mol K)
Rotational constants (GHz): 2.380, 0.582, 0.522

## Cc1ccc(Br)o1, C5H5BrO

12
C5H5BrO
C -1.71 -0.05 -0.94
C -0.41 0.03 -0.23
C 0.44 1.04 0.07
C 1.55 0.46 0.78
C 1.27 -0.87 0.84
Br 2.19 -2.29 1.58
O 0.09 -1.16 0.24
H -2.00 0.95 -1.26
H -1.65 -0.69 -1.81
H -2.49 -0.44 -0.28
H 0.30 2.07 -0.17
H 2.42 0.94 1.18

Frequencies (harmonic, cm-1): 138, 161, 192, 264, 362, 382, 611, 634, 667, 794, 844, 938, 968, 999, 1039, 1069, 1165, 1233, 1248, 1374, 1422, 1484, 1502, 1558, 1655, 3048, 3115, 3144, 3260, 3280
Zero-point energy: 55.1 kcal/mol
Entropy at 298.15 K (vibrations below 60 cm^-1 counted as 60): 349.2 J/(mol K)
Rotational constants (GHz): 5.750, 0.916, 0.794